Relaxed molecules: calculated positions (Å); atoms in no particular order

atom x y z
S1 2.027 1.988 0.141
H2 -0.178 -2.054 0.583
H3 1.279 -0.190 0.948
O4 1.766 2.662 -1.154
C5 -3.646 -0.535 0.655
C6 3.669 1.271 0.022
C7 -0.230 0.485 -0.545
H8 0.912 -1.265 -1.327
H9 1.306 0.349 -2.116
H10 -0.507 1.448 -0.954
C11 -1.149 -1.578 0.583
H12 3.729 0.705 -0.904
C13 -2.235 -2.251 1.123
H14 -2.831 1.203 -0.305
H15 4.378 2.095 0.013
N16 -3.476 -1.755 1.168
C17 0.914 -0.187 -1.264
C18 1.140 0.433 0.074
C19 -1.334 -0.302 0.047
H20 3.845 0.634 0.887
H21 -2.105 -3.240 1.541
C22 -2.623 0.220 0.093
H23 -4.653 -0.139 0.695

Bonds of each atom but hydrogen, with their lengths:
S1: O4 1.483, C6 1.796, C18 1.791
O4: S1 1.483
C5: N16 1.334, C22 1.390, H23 1.083
C6: S1 1.796, H12 1.087, H15 1.087, H20 1.089
C7: H10 1.082, C17 1.509, C18 1.504, C19 1.479
C11: H2 1.081, C13 1.387, C19 1.396
C13: C11 1.387, N16 1.337, H21 1.082
N16: C5 1.334, C13 1.337
C17: C7 1.509, H8 1.080, H9 1.080, C18 1.492
C18: S1 1.791, H3 1.082, C7 1.504, C17 1.492
C19: C7 1.479, C11 1.396, C22 1.391
C22: C5 1.390, H14 1.081, C19 1.391

Double bond: S1=O4
Aromatic bonds: C5:N16, C5:C22, C11:C13, C11:C19, C13:N16, C19:C22

SMILES: C[S@@](=O)[C@@H]1C[C@H]1c1ccncc1

Atoms in the order of the SMILES: C6, S1, O4, C18, C17, C7, C19, C11, C13, N16, C5, C22

atom x y z
H1 0.598 2.017 -1.954
H2 1.249 -1.283 2.764
C3 0.864 0.168 0.487
H4 1.469 -0.436 -1.568
H5 -0.533 -1.417 3.236
H6 -1.798 0.786 -1.455
N7 0.441 1.422 -1.155
O8 0.962 2.695 0.763
C9 0.604 -0.031 -1.047
H10 -1.171 -0.156 1.260
O11 -0.486 -2.085 -1.517
N12 -1.761 -0.209 -1.566
H13 -2.592 -0.732 -1.774
C14 -0.597 -0.880 -1.408
C15 0.214 -1.059 2.543
C16 0.784 1.676 0.161
C17 -0.126 -0.366 1.459
H18 1.878 -0.113 0.770

Bonds of each atom but hydrogen, with their lengths:
C3: C9 1.569, C16 1.545, C17 1.487, H18 1.090
N7: H1 1.009, C9 1.466, C16 1.383
O8: C16 1.197
C9: C3 1.569, H4 1.088, N7 1.466, C14 1.514
O11: C14 1.215
N12: H6 1.002, H13 1.004, C14 1.353
C14: C9 1.514, O11 1.215, N12 1.353
C15: H2 1.082, H5 1.080, C17 1.331
C16: C3 1.545, N7 1.383, O8 1.197
C17: C3 1.487, H10 1.084, C15 1.331

Double bonds: O8=C16, O11=C14, C15=C17

SMILES: C=C[C@@H]1C(=O)N[C@@H]1C(N)=O

Atoms in the order of the SMILES: C15, C17, C3, C16, O8, N7, C9, C14, N12, O11

atom x y z
C1 -0.225 0.751 0.102
O2 1.196 2.803 3.444
H3 2.695 3.365 4.653
H4 -0.402 -1.775 1.202
H5 0.106 -1.180 -4.166
C6 -0.589 -0.758 -3.437
H7 3.188 3.125 2.963
C8 0.798 2.106 2.345
H9 2.873 1.718 4.008
C10 -2.039 -2.029 -1.849
H11 -2.103 1.624 0.671
C12 -0.619 -2.164 0.214
C13 0.164 -0.286 -2.198
H14 0.562 -3.877 0.515
C15 -1.051 1.534 0.915
H16 -2.369 -1.023 -0.015
H17 -2.084 -2.326 -3.917
C18 -1.515 -1.304 -0.641
H19 1.790 0.064 -0.157
H20 0.855 -1.069 -1.875
H21 -1.610 0.648 -1.487
C22 1.119 0.664 0.442
H23 -1.197 2.813 2.642
H24 -1.063 0.095 -3.932
C25 1.639 1.333 1.553
H26 2.690 1.238 1.779
C27 -0.078 -3.324 -0.158
C28 -0.556 2.203 2.020
C29 2.569 2.740 3.775
H30 0.757 0.600 -2.427
C31 -0.819 0.014 -1.072
H32 -0.264 -3.747 -1.137
H33 -2.780 -2.800 -1.674
C34 -1.637 -1.776 -3.096

Bonds of each atom but hydrogen, with their lengths:
C1: C15 1.399, C22 1.389, C31 1.508
O2: C8 1.361, C29 1.414
C6: H5 1.092, C13 1.525, H24 1.094, C34 1.500
C8: O2 1.361, C25 1.390, C28 1.396
C10: C18 1.503, H33 1.084, C34 1.334
C12: H4 1.084, C18 1.508, C27 1.333
C13: C6 1.525, H20 1.093, H30 1.090, C31 1.525
C15: C1 1.399, H11 1.084, C28 1.383
C18: C10 1.503, C12 1.508, H16 1.096, C31 1.552
C22: C1 1.389, H19 1.081, C25 1.397
C25: C8 1.390, C22 1.397, H26 1.079
C27: C12 1.333, H14 1.081, H32 1.083
C28: C8 1.396, C15 1.383, H23 1.082
C29: O2 1.414, H3 1.085, H7 1.091, H9 1.091
C31: C1 1.508, C13 1.525, C18 1.552, H21 1.095
C34: C6 1.500, C10 1.334, H17 1.085

Double bonds: C10=C34, C12=C27
Aromatic bonds: C1:C15, C1:C22, C8:C25, C8:C28, C15:C28, C22:C25

SMILES: C=C[C@@H]1C=CCC[C@@H]1c1ccc(OC)cc1

Atoms in the order of the SMILES: C27, C12, C18, C10, C34, C6, C13, C31, C1, C15, C28, C8, O2, C29, C25, C22